# Bonds broken and formed, computed (isolated molecules, 298.15 K, bond dissociation enthalpies in kcal/mol, ±0.5 kcal/mol)

ClC1CSCS1 + water (O) → OC1CSCS1 + hydrogen chloride (Cl): ΔH 0.1 kcal/mol
  broken: C-Cl in ClC1CSCS1 74.8, O-H in water (O) 118.6
  formed: C-O in OC1CSCS1 90.3, Cl-H in hydrogen chloride (Cl) 103.0

CCN=CCCN + hydrogen chloride (Cl) → NCCCl + C=NCC: ΔH 11.7 kcal/mol
  broken: C-C in CCN=CCCN 91.6, Cl-H in hydrogen chloride (Cl) 103.0
  formed: C-Cl in NCCCl 86.0, C-H in C=NCC 96.9

CC(=O)NCC(Br)CCN(C)C + water (O) → CN(C)CCC(Br)CO + acetamide (CC(N)=O): ΔH 8.1 kcal/mol
  broken: C-N in CC(=O)NCC(Br)CCN(C)C 96.1, O-H in water (O) 118.6
  formed: C-O in CN(C)CCC(Br)CO 95.0, N-H in acetamide (CC(N)=O) 111.6